**Calculated enthalpies of isomers of C9H8FNO3 (gas phase, 298.15 K, ±0.01 eV)**

| isomer | relative enthalpy (eV) |
| --- | --- |
| O=[N+]([O-])/C=C(/O)Cc1ccc(F)cc1 | 0.389 |
| O=[N+]([O-])/C=C(\O)Cc1ccc(F)cc1 | 0.000 |